Distorted molecules: computed forces (eV/Å, ±0.009) and positions (Å); atoms in the order of the SMILES, hydrogens last

# CP(C)C1=C[C@@H](C2CC2)C1

Energy above the relaxed shape: 5.33 eV

25
forces, positions
C 1.65 2.01 -0.95 -1.33 0.40 2.76
P 2.37 -0.34 -0.04 -2.18 -0.68 1.53
C -4.80 -6.31 -1.92 -2.98 0.60 0.59
C -6.32 0.98 4.82 -0.58 -0.91 0.33
C 4.30 0.37 -3.80 -0.66 -0.58 -0.90
C 1.67 0.37 4.13 0.80 -1.13 -1.22
C -10.16 4.52 -2.54 2.20 -0.32 -1.28
C -1.64 -1.17 5.68 1.99 0.75 -2.42
C 7.97 -2.22 -3.59 2.01 1.14 -0.87
C 1.18 5.41 -4.90 0.61 -1.58 0.65
H -0.37 -1.45 -0.93 -0.78 1.36 2.44
H 0.88 -1.06 0.47 -0.58 -0.11 3.29
H -2.12 -0.03 1.38 -1.83 0.92 3.51
H -1.39 0.49 1.07 -3.84 0.95 1.07
H 1.08 1.07 1.97 -3.44 0.09 -0.40
H 4.31 5.46 -1.95 -2.45 1.34 0.34
H -1.12 0.28 0.00 -1.16 0.03 -1.62
H 0.02 -1.00 -1.10 0.85 -2.10 -1.62
H 5.49 -3.45 0.79 2.94 -0.91 -1.18
H 3.43 1.29 -2.38 2.66 1.01 -3.10
H -1.34 -0.29 -0.55 1.01 0.80 -2.78
H -1.55 -0.57 -0.76 3.00 1.60 -0.50
H -4.85 1.65 2.42 1.24 1.50 -0.43
H 1.51 0.96 1.19 1.32 -1.03 1.16
H -0.21 -6.94 1.49 0.55 -2.51 0.83

Bond to hydrogen, length, relaxed length, force on H away from its neighbour:
C1–H11 1.15 1.08 -1.13
C1–H12 1.05 1.09 1.38
C1–H13 1.04 1.09 2.00
C3–H14 1.05 1.08 1.80
C3–H15 1.20 1.09 -2.48
C3–H16 0.94 1.09 7.22
C5–H17 1.07 1.07 0.68
C6–H18 1.05 1.09 1.34
C7–H19 0.95 1.08 6.49
C8–H20 0.99 1.08 4.30
C8–H21 1.05 1.08 1.43
C9–H22 1.15 1.08 -1.80
C9–H23 0.96 1.08 5.63
C10–H24 1.03 1.09 2.14
C10–H25 0.95 1.09 7.10

# C=C(/C=C\C(=O)O)c1cccs1

Energy above the relaxed shape: 1.32 eV

20
forces, positions
C -0.51 2.13 -1.02 -1.08 2.38 0.61
C 0.27 2.24 -3.30 -0.48 1.19 0.63
C 1.11 -2.68 5.15 -0.34 0.60 1.84
C -0.42 -3.25 2.53 -0.28 -0.72 2.07
C -1.54 3.38 -1.50 -0.52 -1.91 1.13
O 0.55 -1.04 0.44 0.13 -2.89 1.03
O 1.45 1.24 3.20 -1.58 -1.63 0.21
C -0.02 0.51 0.53 0.18 0.64 -0.57
C -1.38 -0.54 -2.90 1.34 -0.08 -0.64
C -0.70 2.06 3.35 1.58 -0.52 -2.06
C -0.08 -0.55 -2.17 0.71 0.08 -2.89
S 0.30 -0.48 -0.18 -0.50 1.01 -2.11
H -0.37 -0.85 1.51 -1.07 3.01 -0.34
H 0.45 -0.33 -1.07 -1.53 2.80 1.55
H -0.52 -0.14 -1.40 -0.14 1.17 2.79
H 0.03 1.36 -2.39 -0.17 -1.16 3.17
H -0.18 -2.04 -2.04 -1.45 -2.36 -0.34
H 0.61 -0.34 0.88 1.90 -0.40 0.18
H 1.19 -1.04 -0.95 2.45 -1.05 -2.24
H -0.23 0.35 1.32 0.73 -0.05 -4.01

Bond to hydrogen, length, relaxed length, force on H away from its neighbour:
C1–H13 1.14 1.08 -1.73
C1–H14 1.12 1.08 -1.20
C3–H15 1.13 1.08 -1.34
C4–H16 1.19 1.08 -2.71
O7–H17 0.92 0.97 2.80
C9–H18 1.04 1.09 1.12
C10–H19 1.03 1.08 1.70
C11–H20 1.13 1.08 -1.36

# ONC(=S)Nc1ccncc1

Energy above the relaxed shape: 5.88 eV

18
forces, positions
O -1.93 0.51 -6.32 -3.37 -0.28 -0.50
N 6.29 4.30 1.58 -3.16 0.04 0.73
C -3.92 1.68 -4.11 -1.68 -0.12 1.12
S 1.49 -0.81 6.54 -1.37 -0.18 2.59
N 0.28 -1.23 -4.78 -0.95 0.13 0.05
C 2.46 0.18 1.44 0.45 0.01 -0.16
C -4.30 0.63 -0.46 1.11 -0.30 -1.36
C -1.27 2.15 17.46 2.35 -0.20 -1.70
N 1.43 -0.95 -7.63 3.24 -0.03 -0.50
C 8.50 0.43 4.60 2.68 0.23 0.57
C -12.51 1.82 5.89 1.44 0.28 0.79
H 0.50 -1.35 0.13 -3.75 0.54 -0.91
H -3.25 -4.07 4.30 -3.65 -0.53 1.23
H 1.78 0.57 1.62 -1.58 -0.06 -0.81
H -2.86 -0.77 -3.14 0.53 -0.31 -2.18
H 7.00 -2.01 -12.55 2.81 -0.32 -2.42
H -2.26 -0.14 -1.75 3.49 0.37 1.46
H 2.59 -0.97 -2.83 0.84 0.61 1.87

Bond to hydrogen, length, relaxed length, force on H away from its neighbour:
O1–H12 0.99 0.96 -1.36
N2–H13 0.90 1.01 6.72
N5–H14 1.08 1.02 -2.42
C7–H15 1.00 1.08 4.22
C8–H16 0.86 1.08 14.48
C10–H17 1.21 1.09 -2.81
C11–H18 1.28 1.07 -3.86

# S=CCS

Energy above the relaxed shape: 3.65 eV

8
forces, positions
S -7.81 -7.61 4.28 -0.77 -2.01 0.56
C 2.52 9.56 -6.18 0.24 -1.10 0.13
C 10.73 -3.55 -2.19 -0.30 0.46 -0.59
S 1.87 3.97 2.61 0.48 1.53 0.39
H 3.94 -0.35 -0.13 1.20 -1.19 -0.12
H -0.74 -1.29 2.86 0.15 0.76 -1.71
H -10.35 -0.35 -0.82 -1.20 0.41 -0.73
H -0.16 -0.38 -0.43 -0.11 1.44 1.61

Bond to hydrogen, length, relaxed length, force on H away from its neighbour:
C2–H5 1.00 1.09 3.86
C3–H6 1.24 1.09 -3.15
C3–H7 0.91 1.08 10.36
S4–H8 1.36 1.33 -0.29

# FC(F)(F)c1ccc(BCC2CCC2)cc1

Energy above the relaxed shape: 5.96 eV

30
forces, positions
F -0.78 -0.70 4.32 1.70 3.68 3.34
C 0.53 2.92 -6.12 1.89 4.03 2.18
F -1.18 0.45 0.38 3.23 4.28 1.99
F 1.95 -2.98 0.81 1.16 5.31 1.92
C -1.22 2.20 1.69 1.50 2.95 1.16
C -2.36 0.92 -5.82 1.60 1.68 1.60
C 3.54 -7.51 4.82 1.11 0.85 0.54
C 1.08 7.21 3.98 0.59 1.01 -0.68
B -3.46 -5.81 -6.52 0.22 -0.02 -1.52
C 3.29 2.81 -2.70 0.29 -1.69 -1.33
C -4.50 2.46 -2.06 -0.96 -2.33 -1.15
C -3.55 -2.20 -7.94 -1.21 -3.73 -0.79
C -4.41 -1.08 4.61 -2.39 -3.39 -0.05
C 0.26 1.06 0.86 -1.88 -1.96 0.08
C 0.62 -5.85 0.17 0.38 2.45 -0.88
C 2.02 7.74 2.83 0.80 3.29 -0.02
H 1.46 -1.52 2.92 2.11 1.45 2.43
H -1.21 3.08 -0.91 1.43 -0.35 0.84
H 1.20 -0.76 2.25 -0.40 0.37 -2.71
H 1.22 -0.41 0.68 0.89 -1.91 -0.48
H -0.85 0.54 2.29 0.82 -2.05 -2.35
H 0.85 -0.76 1.50 -1.61 -2.04 -2.09
H 4.72 -2.73 3.62 -0.50 -4.16 -0.30
H 0.83 1.89 2.34 -1.44 -4.50 -1.76
H 0.23 0.90 -2.10 -2.52 -3.92 1.00
H 2.09 0.24 0.17 -3.46 -3.48 -0.50
H 0.52 -0.22 -0.42 -2.62 -1.15 0.07
H -0.41 -0.34 -0.86 -1.27 -1.80 1.02
H -2.26 1.87 -4.68 0.04 2.59 -1.78
H -0.22 -3.41 -0.11 0.76 4.51 -0.14

Bond to hydrogen, length, relaxed length, force on H away from its neighbour:
C6–H17 1.00 1.08 3.51
C7–H18 1.28 1.08 -3.41
B9–H19 1.40 1.20 -2.66
C10–H20 1.06 1.10 1.32
C10–H21 1.20 1.09 -2.47
C11–H22 1.18 1.09 -1.85
C12–H23 0.96 1.09 6.53
C12–H24 1.26 1.09 -3.11
C13–H25 1.18 1.09 -2.29
C13–H26 1.16 1.09 -2.01
C14–H27 1.10 1.09 -0.51
C14–H28 1.13 1.09 -0.98
C15–H29 0.97 1.09 5.39
C16–H30 1.23 1.08 -3.37

# CC(=O)NCC[C@@H](Br)C(C)C

Energy above the relaxed shape: 6.64 eV

27
forces, positions
C -4.21 -0.38 -1.72 0.54 3.84 0.72
C 4.84 5.78 -4.80 -0.67 2.89 0.37
O -1.99 1.02 -1.13 -1.16 2.94 -0.74
N 1.85 -8.23 10.96 -0.65 1.86 1.02
C -6.79 -0.60 1.72 -1.55 0.77 0.93
C -2.61 2.32 -2.69 -1.17 -0.33 -0.04
C 0.31 1.01 0.97 0.20 -0.82 0.16
Br 0.41 -0.39 -0.02 0.22 -1.63 1.95
C -2.71 -6.46 -3.96 0.71 -1.60 -0.91
C 1.31 5.01 4.39 2.05 -2.25 -0.79
C 5.46 8.73 -12.42 -0.37 -3.06 -1.08
H -0.15 2.19 0.45 0.01 4.74 0.75
H 1.48 -0.79 3.49 1.09 3.63 1.52
H 1.12 -0.06 -2.25 1.20 3.86 -0.07
H -2.31 0.47 -4.00 -0.03 1.81 2.04
H 3.32 -1.31 -0.15 -2.71 1.27 0.66
H 2.31 1.54 -1.65 -2.02 0.26 1.93
H 0.75 -1.03 0.75 -1.24 0.29 -1.01
H 1.79 0.53 0.96 -2.06 -1.04 -0.22
H -0.28 1.13 0.88 0.96 -0.06 0.19
H 0.13 -0.33 1.85 0.59 -1.10 -1.95
H -0.33 -2.09 -0.53 2.69 -1.25 -0.60
H -0.25 -0.14 -1.06 2.17 -2.74 0.20
H 0.67 -1.43 -2.09 2.44 -2.74 -1.59
H -4.60 1.60 -0.91 -1.22 -2.70 -1.40
H 0.43 -7.60 12.01 -0.35 -3.51 -0.34
H 0.05 -0.52 0.98 0.05 -3.48 -2.01

Bond to hydrogen, length, relaxed length, force on H away from its neighbour:
C1–H12 1.04 1.09 1.98
C1–H13 0.99 1.09 3.80
C1–H14 1.03 1.08 2.44
N4–H15 1.19 1.01 -4.63
C5–H16 1.29 1.09 -3.46
C5–H17 1.22 1.09 -2.89
C6–H18 1.15 1.10 -1.23
C6–H19 1.15 1.10 -1.86
C7–H20 1.08 1.09 0.63
C9–H21 1.16 1.10 -1.81
C10–H22 1.20 1.09 -2.00
C10–H23 1.11 1.09 -0.91
C10–H24 1.02 1.09 2.59
C11–H25 0.98 1.08 4.89
C11–H26 0.87 1.09 14.22
C11–H27 1.10 1.09 -0.61